## Computed electron affinities of radicals (gas phase, 298.15 K, machine-learned potential, ±1.9 kJ/mol)

radical: anion, electron affinity (kJ/mol)
CSC[C](N)S(C)(=O)=O: CSC[C-](N)S(C)(=O)=O, 150.4
[CH2]S(=O)C(Cl)Cl: [CH2-]S(=O)C(Cl)Cl, 222.9
CS(=O)[C](Cl)Cl: CS(=O)[C-](Cl)Cl, 224.2
NC(=O)[CH]C(S)=NO: NC(=O)[CH-]C(S)=NO, 242.2
[CH2]S(=O)(=O)C(N)CSC: [CH2-]S(=O)(=O)C(N)CSC, 244.6
NC(=O)CC(S)=N[O]: NC(=O)CC(S)=N[O-], 249.0
NC(=O)CC([S])=NO: NC(=O)CC([S-])=NO, 324.6
[NH]C(=O)CC(S)=NO: [NH-]C(=O)CC(S)=NO, 330.2